## Enthalpies of isomers (computed, gas phase, 298.15 K)

### C18H30N2O (±0.3 kcal/mol)

isomer,enthalpy above the lowest of these (kcal/mol)
O=C(NC1CCCCC1)N1C[C@H]2CCC[C@@H]3CCC[C@@]32C1,0.0
O=C(NC1CCCCC1)N1C[C@H]2CCC[C@H]3CCC[C@]32C1,2.1
O=C(NC1CCCCC1)N1C[C@H]2CCC[C@H]3CCC[C@@]32C1,6.6
O=C(NC1CCCCC1)N1C[C@H]2CCC[C@@H]3CCC[C@]32C1,23.7

### C13H14O4 (±0.7 kcal/mol)

isomer,enthalpy above the lowest of these (kcal/mol)
CC(=O)O[C@H]1C(=O)OC[C@H]1Cc1ccccc1,0.0
COC(=O)CC(=O)C(=O)Cc1ccc(C)cc1,12.8
COc1ccc(/C(O)=C/C(=O)CC(C)=O)cc1,21.3
CC(=O)C[C@H](O)/C=C/C(=O)Oc1ccccc1,21.3

### C10H15PS (±0.2 kcal/mol)

isomer,enthalpy above the lowest of these (kcal/mol)
C=C[C@H](S/C=C\C#CC)P(C)C,0.0
C=C[C@H](S/C=C/C#CC)P(C)C,1.0

### C10H12N2O2 (±0.6 kcal/mol)

isomer,enthalpy above the lowest of these (kcal/mol)
CCNC(=O)c1cccc(C(N)=O)c1,0.0
CC(=O)c1cccc(C(=O)NCN)c1,13.8
NCCNC(=O)c1cccc(C=O)c1,21.3
NCc1cccc(C(=O)NCC=O)c1,25.2

### C7H11N (±0.18 kcal/mol)

isomer,enthalpy above the lowest of these (kcal/mol)
C=C/C=C/NCC=C,0.0
C=C/C=C\NCC=C,1.2

### C9H10O5S (±0.7 kcal/mol)

isomer,enthalpy above the lowest of these (kcal/mol)
CC(=O)OCOC(=O)OCc1cccs1,0.0
CC(=O)OCOS(=O)(=O)c1ccccc1,6.7
CS(=O)(=O)COc1cccc(C(=O)O)c1,10.6
CS(=O)(=O)c1cccc(OCC(=O)O)c1,12.2